Tautomeric equilibria (computed, isolated molecules, 298.15 K, ±0.5 kcal/mol)

tautomer A	tautomer B	ΔH (A to B) (kcal/mol)	ΔG (A to B) (kcal/mol)	B at equilibrium (%)
NNc1nnnn1CO	NN=c1nn[nH]n1CO	26.4	26.2	<1
NNc1nnnn1CO	N=NC1=NNNN1CO	47.2	47.3	<1
NNc1nnnn1CO	NN=c1[nH]nnn1CO	6.9	5.9	<1
CCN1CCC(C(C)C)CC1=O	CCN1CCC(C(C)C)C=C1O	24.2	24.5	<1
NCC1CC(N)CCC1=O	NCC1=C(O)CCC(N)C1	6.4	6.3	<1
NCC1CC(N)CCC1=O	NCC1CC(N)CC=C1O	7.9	8.1	<1
NC(=O)c1cocc1C=O	N=C(O)c1cocc1C=O	12.7	13.0	<1